# Electron affinities of radicals, calculated (isolated molecules, 298.15 K, from a machine-learned potential, ±1.9 kJ/mol)

{"radical": "CC1CCC=C1C[O]", "anion": "CC1CCC=C1C[O-]", "electron_affinity_kj_per_mol": 191.5}